## Computed enthalpies of homolysis (isolated molecules, 298.15 K, ±0.6 kcal/mol)

### COC(=O)c1cccc(S(C)(=O)=O)c1NC(C)=O

{"bond": "C-O", "radicals_formed": "[CH3] (methyl radical) + CC(=O)Nc1c(C([O])=O)cccc1S(C)(=O)=O", "enthalpy_of_homolysis_kcal_per_mol": 88.4}
{"bond": "C-O", "radicals_formed": "C[O] (methoxy radical) + CC(=O)Nc1c([C]=O)cccc1S(C)(=O)=O", "enthalpy_of_homolysis_kcal_per_mol": 99.8}
{"bond": "C-C", "radicals_formed": "CO[C]=O + CC(=O)Nc1[c]cccc1S(C)(=O)=O", "enthalpy_of_homolysis_kcal_per_mol": 104.0}
{"bond": "C-S", "radicals_formed": "COC(=O)c1ccc[c]c1NC(C)=O + C[S](=O)=O", "enthalpy_of_homolysis_kcal_per_mol": 78.6}
{"bond": "C-S", "radicals_formed": "COC(=O)c1cccc([S](=O)=O)c1NC(C)=O + [CH3] (methyl radical)", "enthalpy_of_homolysis_kcal_per_mol": 71.7}
{"bond": "C-N", "radicals_formed": "COC(=O)c1[c]c(S(C)(=O)=O)ccc1 + CC([NH])=O", "enthalpy_of_homolysis_kcal_per_mol": 111.5}
{"bond": "C-N", "radicals_formed": "COC(=O)c1cccc(S(C)(=O)=O)c1[NH] + C[C]=O (acetyl radical)", "enthalpy_of_homolysis_kcal_per_mol": 85.6}
{"bond": "C-C", "radicals_formed": "COC(=O)c1cccc(S(C)(=O)=O)c1N[C]=O + [CH3] (methyl radical)", "enthalpy_of_homolysis_kcal_per_mol": 90.7}
{"bond": "C-H", "radicals_formed": "[CH2]OC(=O)c1cccc(S(C)(=O)=O)c1NC(C)=O + [H] (hydrogen atom)", "enthalpy_of_homolysis_kcal_per_mol": 99.8}
{"bond": "C-H", "radicals_formed": "COC(=O)c1[c]ccc(S(C)(=O)=O)c1NC(C)=O + [H] (hydrogen atom)", "enthalpy_of_homolysis_kcal_per_mol": 113.8}
{"bond": "C-H", "radicals_formed": "COC(=O)c1c[c]cc(S(C)(=O)=O)c1NC(C)=O + [H] (hydrogen atom)", "enthalpy_of_homolysis_kcal_per_mol": 114.0}
{"bond": "C-H", "radicals_formed": "COC(=O)c1cc[c]c(S(C)(=O)=O)c1NC(C)=O + [H] (hydrogen atom)", "enthalpy_of_homolysis_kcal_per_mol": 115.0}
{"bond": "C-H", "radicals_formed": "[CH2]S(=O)(=O)c1cccc(C(=O)OC)c1NC(C)=O + [H] (hydrogen atom)", "enthalpy_of_homolysis_kcal_per_mol": 104.9}
{"bond": "N-H", "radicals_formed": "COC(=O)c1cccc(S(C)(=O)=O)c1[N]C(C)=O + [H] (hydrogen atom)", "enthalpy_of_homolysis_kcal_per_mol": 102.0}
{"bond": "C-H", "radicals_formed": "[CH2]C(=O)Nc1c(C(=O)OC)cccc1S(C)(=O)=O + [H] (hydrogen atom)", "enthalpy_of_homolysis_kcal_per_mol": 98.4}

### COC(=O)CCCCC(=O)O

{"bond": "C-O", "radicals_formed": "[CH3] (methyl radical) + [O]C(=O)CCCCC(=O)O", "enthalpy_of_homolysis_kcal_per_mol": 87.2}
{"bond": "C-O", "radicals_formed": "C[O] (methoxy radical) + O=[C]CCCCC(=O)O", "enthalpy_of_homolysis_kcal_per_mol": 100.4}
{"bond": "C-C", "radicals_formed": "CO[C]=O + [CH2]CCCC(=O)O", "enthalpy_of_homolysis_kcal_per_mol": 93.9}
{"bond": "C-C", "radicals_formed": "[CH2]C(=O)OC + [CH2]CCC(=O)O", "enthalpy_of_homolysis_kcal_per_mol": 86.2}
{"bond": "C-C", "radicals_formed": "[CH2]CC(=O)OC + [CH2]CC(=O)O", "enthalpy_of_homolysis_kcal_per_mol": 89.6}
{"bond": "C-C", "radicals_formed": "[CH2]CCC(=O)OC + [CH2]C(=O)O", "enthalpy_of_homolysis_kcal_per_mol": 86.5}
{"bond": "C-C", "radicals_formed": "[CH2]CCCC(=O)OC + O=[C]O", "enthalpy_of_homolysis_kcal_per_mol": 93.1}
{"bond": "C-O", "radicals_formed": "COC(=O)CCCC[C]=O + [OH] (hydroxyl radical)", "enthalpy_of_homolysis_kcal_per_mol": 109.1}
{"bond": "C-H", "radicals_formed": "[CH2]OC(=O)CCCCC(=O)O + [H] (hydrogen atom)", "enthalpy_of_homolysis_kcal_per_mol": 98.9}
{"bond": "C-H", "radicals_formed": "COC(=O)[CH]CCCC(=O)O + [H] (hydrogen atom)", "enthalpy_of_homolysis_kcal_per_mol": 93.8}
{"bond": "C-H", "radicals_formed": "COC(=O)C[CH]CCC(=O)O + [H] (hydrogen atom)", "enthalpy_of_homolysis_kcal_per_mol": 99.5}
{"bond": "C-H", "radicals_formed": "COC(=O)CC[CH]CC(=O)O + [H] (hydrogen atom)", "enthalpy_of_homolysis_kcal_per_mol": 99.7}
{"bond": "C-H", "radicals_formed": "COC(=O)CCC[CH]C(=O)O + [H] (hydrogen atom)", "enthalpy_of_homolysis_kcal_per_mol": 93.7}
{"bond": "O-H", "radicals_formed": "COC(=O)CCCCC([O])=O + [H] (hydrogen atom)", "enthalpy_of_homolysis_kcal_per_mol": 109.2}

### CC(=O)COC(=O)OCc1ccccc1

{"bond": "C-C", "radicals_formed": "[CH3] (methyl radical) + O=[C]COC(=O)OCc1ccccc1", "enthalpy_of_homolysis_kcal_per_mol": 86.2}
{"bond": "C-C", "radicals_formed": "C[C]=O (acetyl radical) + [CH2]OC(=O)OCc1ccccc1", "enthalpy_of_homolysis_kcal_per_mol": 82.5}
{"bond": "C-O", "radicals_formed": "[CH2]C(C)=O + [O]C(=O)OCc1ccccc1", "enthalpy_of_homolysis_kcal_per_mol": 82.8}
{"bond": "C-O", "radicals_formed": "CC(=O)C[O] + O=[C]OCc1ccccc1", "enthalpy_of_homolysis_kcal_per_mol": 101.6}
{"bond": "C-O", "radicals_formed": "CC(=O)CO[C]=O + [O]Cc1ccccc1", "enthalpy_of_homolysis_kcal_per_mol": 104.3}
{"bond": "C-O", "radicals_formed": "CC(=O)COC([O])=O + [CH2]c1ccccc1 (benzyl radical)", "enthalpy_of_homolysis_kcal_per_mol": 78.8}
{"bond": "C-C", "radicals_formed": "[CH2]OC(=O)OCC(C)=O + [c]1ccccc1 (phenyl radical)", "enthalpy_of_homolysis_kcal_per_mol": 103.3}
{"bond": "C-H", "radicals_formed": "[CH2]C(=O)COC(=O)OCc1ccccc1 + [H] (hydrogen atom)", "enthalpy_of_homolysis_kcal_per_mol": 96.4}
{"bond": "C-H", "radicals_formed": "CC(=O)[CH]OC(=O)OCc1ccccc1 + [H] (hydrogen atom)", "enthalpy_of_homolysis_kcal_per_mol": 90.2}
{"bond": "C-H", "radicals_formed": "CC(=O)COC(=O)O[CH]c1ccccc1 + [H] (hydrogen atom)", "enthalpy_of_homolysis_kcal_per_mol": 87.7}
{"bond": "C-H", "radicals_formed": "CC(=O)COC(=O)OCc1[c]cccc1 + [H] (hydrogen atom)", "enthalpy_of_homolysis_kcal_per_mol": 113.7}
{"bond": "C-H", "radicals_formed": "CC(=O)COC(=O)OCc1c[c]ccc1 + [H] (hydrogen atom)", "enthalpy_of_homolysis_kcal_per_mol": 112.9}
{"bond": "C-H", "radicals_formed": "CC(=O)COC(=O)OCc1cc[c]cc1 + [H] (hydrogen atom)", "enthalpy_of_homolysis_kcal_per_mol": 112.9}

### NCc1cccc(C(=O)CF)c1

{"bond": "C-N", "radicals_formed": "[NH2] (amino radical) + [CH2]c1cccc(C(=O)CF)c1", "enthalpy_of_homolysis_kcal_per_mol": 73.9}
{"bond": "C-C", "radicals_formed": "[CH2]N + O=C(CF)c1c[c]ccc1", "enthalpy_of_homolysis_kcal_per_mol": 95.8}
{"bond": "C-C", "radicals_formed": "NCc1c[c]ccc1 + O=[C]CF", "enthalpy_of_homolysis_kcal_per_mol": 98.0}
{"bond": "C-C", "radicals_formed": "NCc1cccc([C]=O)c1 + [CH2]F", "enthalpy_of_homolysis_kcal_per_mol": 81.6}
{"bond": "C-F", "radicals_formed": "[CH2]C(=O)c1cccc(CN)c1 + [F] (fluorine atom)", "enthalpy_of_homolysis_kcal_per_mol": 102.8}
{"bond": "N-H", "radicals_formed": "[NH]Cc1cccc(C(=O)CF)c1 + [H] (hydrogen atom)", "enthalpy_of_homolysis_kcal_per_mol": 100.0}
{"bond": "C-H", "radicals_formed": "N[CH]c1cccc(C(=O)CF)c1 + [H] (hydrogen atom)", "enthalpy_of_homolysis_kcal_per_mol": 80.3}
{"bond": "C-H", "radicals_formed": "NCc1[c]ccc(C(=O)CF)c1 + [H] (hydrogen atom)", "enthalpy_of_homolysis_kcal_per_mol": 112.7}
{"bond": "C-H", "radicals_formed": "NCc1c[c]cc(C(=O)CF)c1 + [H] (hydrogen atom)", "enthalpy_of_homolysis_kcal_per_mol": 112.8}
{"bond": "C-H", "radicals_formed": "NCc1cc[c]c(C(=O)CF)c1 + [H] (hydrogen atom)", "enthalpy_of_homolysis_kcal_per_mol": 111.8}
{"bond": "C-H", "radicals_formed": "NCc1cccc(C(=O)[CH]F)c1 + [H] (hydrogen atom)", "enthalpy_of_homolysis_kcal_per_mol": 90.8}
{"bond": "C-H", "radicals_formed": "NCc1[c]c(C(=O)CF)ccc1 + [H] (hydrogen atom)", "enthalpy_of_homolysis_kcal_per_mol": 111.7}